**Conformers (computed, isolated molecules, atoms numbered as in the SMILES, hydrogens last, ±0.4 kJ/mol)**

CCc1c(O)ncc(NC(C)=O)c1O

conformer	shape	ΔE (kJ/mol)
1	C1-C2-C3-C4 -90°; C3-C4-O5-H20 -179°; C7-C8-N9-C10 -144°; C8-N9-C10-C11 173°; C8-C13-O14-H26 -30°; hydrogen bond O14-H···O12 1.65 Å	0.0
2	C1-C2-C3-C4 -90°; C3-C4-O5-H20 180°; C7-C8-N9-C10 142°; C8-N9-C10-C11 -171°; C8-C13-O14-H26 29°; hydrogen bond O14-H···O12 1.65 Å	0.4
3	C1-C2-C3-C4 91°; C3-C4-O5-H20 180°; C7-C8-N9-C10 2°; C8-N9-C10-C11 177°; C8-C13-O14-H26 -180°	17.3

FC(F)(F)Oc1ccccc1S

conformer	shape	ΔE (kJ/mol)
1	F1-C2-O5-C6 174°; C2-O5-C6-C7 77°; C10-C11-S12-H17 171°	0.0
2	F1-C2-O5-C6 -180°; C2-O5-C6-C7 -1°; C10-C11-S12-H17 180°	2.2

CS(=O)(=O)[C@@H]1CN=NN1

conformer	shape	ΔE (kJ/mol)
1	C1-S2-C5-C6 49°	0.0
2	C1-S2-C5-C6 62°	7.9
3	C1-S2-C5-C6 -85°	9.6
4	C1-S2-C5-C6 -173°	12.4

CN(CC#N)[C@@]1(C)CCN[C@@H](CCO)C1

conformer	shape	ΔE (kJ/mol)
1	C1-N2-C3-C4 54°; C1-N2-C6-C7 166°; N10-C11-C12-C13 -63°; C11-C12-C13-O14 67°; C12-C13-O14-H34 -47°; N2 on C6 equatorial; C7 on C6 axial; C12 on C11 equatorial; hydrogen bond O14-H···N10 1.99 Å	0.0
2	C1-N2-C3-C4 50°; C1-N2-C6-C7 44°; N10-C11-C12-C13 65°; C11-C12-C13-O14 -62°; C12-C13-O14-H34 41°; N2 on C6 equatorial; C7 on C6 axial; C12 on C11 equatorial; hydrogen bond O14-H···N10 2.00 Å	1.5
3	C1-N2-C3-C4 73°; C1-N2-C6-C7 -47°; N10-C11-C12-C13 -70°; C11-C12-C13-O14 65°; C12-C13-O14-H34 63°; N2 on C6 equatorial; C7 on C6 axial; C12 on C11 equatorial; hydrogen bond N10-H···O14 2.16 Å	9.8
4	C1-N2-C3-C4 69°; C1-N2-C6-C7 71°; N10-C11-C12-C13 -66°; C11-C12-C13-O14 -178°; C12-C13-O14-H34 58°; N2 on C6 equatorial; C7 on C6 axial; C12 on C11 equatorial	16.0
5	C1-N2-C3-C4 74°; C1-N2-C6-C7 -48°; N10-C11-C12-C13 -179°; C11-C12-C13-O14 61°; C12-C13-O14-H34 -73°; N2 on C6 equatorial; C7 on C6 axial; C12 on C11 equatorial	17.5